## Heats of reaction (computed, gas phase, 298.15 K, ±0.5 kcal/mol)

reaction	type	ΔH (kcal/mol)
CC(=O)CCCN + ClCl → CC(=O)CCC(N)Cl + Cl	chlorination of a saturated carbon	-36.2
CC(=O)CCCN + O → CC(O)(O)CCCN	hydration of the carbonyl group	-3.4
CC(=O)CCCS(C)=O + C → CC=O + CCCCS(C)=O	exchange of groups with methane	11.5
CC(=O)CCCS(C)=O + C#N → CS(=O)CCCC(C)(O)C#N	addition of hydrogen cyanide to the carbonyl group	-10.0
CC(=O)CCF + CO → COC(C)(O)CCF	addition of methanol to the carbonyl group	-10.4
CC(=O)CCF + NO → CC(CCF)=NO + O	oxime formation	-11.0
CC(=O)CCO + ClCl → CC(=O)C(Cl)CO + Cl	chlorination of a saturated carbon	-27.6
CC(=O)CCO + C → CCC(C)=O + CO	exchange of groups with methane	7.5